**Electron affinities of radicals, calculated (isolated molecules, 298.15 K, from a machine-learned potential, ±0.4 kcal/mol)**

radical,anion,electron affinity (kcal/mol)
C[C](Cl)S(C)(=O)=O,C[C-](Cl)S(C)(=O)=O,49.1
[CH2]S(=O)(=O)CC(C)Cl,[CH2-]S(=O)(=O)CC(C)Cl,58.8
[CH2]S(=O)(=O)C(C)Cl,[CH2-]S(=O)(=O)C(C)Cl,59.3